Calculated heats of reaction (gas phase, 298.15 K, ±0.6 kcal/mol):

| reaction | heat of reaction (kcal/mol) |
| --- | --- |
| OB(O)N1CCCN1 + chlorine (ClCl) -> OB(O)N1CCC(Cl)N1 + hydrogen chloride (Cl) | -23.8 |
| OB(O)N1CCCN1 + chlorine (ClCl) -> OB(O)N1NCCC1Cl + hydrogen chloride (Cl) | -31.2 |